# Wheel of single atoms of H and Li, H16Li10, computed

Start (Å):
Li (4.13, 1.59, -0.08); Li (3.37, 2.92, 0.09); Li (2.29, 3.90, 0.01); H (0.72, 4.25, 0.02); Li (-0.64, 4.39, 0.03); H (-2.28, 3.91, -0.05); Li (-3.28, 2.76, -0.03); H (-4.12, 1.49, 0.10); Li (-4.46, -0.02, 0.03); Li (-4.09, -1.45, -0.05); H (-3.30, -2.92, 0.03); H (-2.33, -3.83, 0.02); H (-0.65, -4.24, -0.11); H (0.74, -4.25, 0.03); Li (2.30, -3.85, -0.01); H (3.37, -2.83, -0.02); H (4.08, -1.53, -0.09); H (-2.99, 0.05, -0.05); H (-1.50, 0.01, 0.11); H (-0.01, 0.03, -0.01); H (1.52, 0.03, -0.00); Li (2.91, 0.05, -0.01); Li (0.05, -2.94, 0.04); H (-0.08, -1.64, 0.07); H (0.05, 1.63, 0.05); H (0.00, 3.08, 0.11)

Relaxed: H3Li6, H3Li4 and 5 H2 (hydrogen)
Energy released: 602 kcal/mol, ±2%

Heated to 2200 K, 1.5 ps at each temperature: H2Li5, HLi3, HLi2, 5 H2 (hydrogen) and 2 H